A distorted molecule: calculated positions (bohr) and forces (hartree/bohr, ±0.00018); atoms in the order of the SMILES, hydrogens last

Cc1ccc(C[C@@](N)(O)[SiH3])cc1

Energy above the relaxed shape: 0.1025 hartree

27
positions, forces
C -2.845 -2.602 6.809 -0.0957 0.0090 -0.0353
C -2.281 -1.932 4.130 -0.0068 0.0195 -0.0158
C -3.567 0.054 2.759 -0.0146 -0.0294 0.1156
C -3.007 0.623 0.449 0.0456 0.0068 -0.0824
C -1.035 -0.737 -0.928 -0.0557 -0.0022 0.0660
C -0.441 0.008 -3.411 0.0129 0.0149 -0.0911
C 1.481 1.977 -3.673 0.1281 0.0244 0.0562
N 2.435 2.640 -6.101 -0.0610 0.0387 -0.0797
O 0.999 4.212 -2.318 -0.0318 0.0247 0.0494
Si 4.963 1.085 -2.144 -0.0395 0.0752 0.0017
C 0.025 -2.785 0.321 0.0158 0.0133 -0.0133
C -0.484 -3.314 2.829 -0.0438 0.0440 -0.0086
H -1.361 -3.335 7.736 0.0497 -0.0343 0.0310
H -3.629 -1.112 7.937 0.0043 0.0193 0.0018
H -4.628 -3.859 6.771 0.0335 0.0043 0.0031
H -4.943 1.235 3.804 0.0075 -0.0109 -0.0064
H -3.934 2.279 -0.263 0.0001 0.0021 -0.0168
H 0.364 -1.470 -4.559 -0.0029 -0.0153 -0.0024
H -1.863 0.897 -4.645 -0.0205 -0.0123 0.0119
H 0.730 3.231 -7.266 0.0479 -0.0172 0.0269
H 3.659 4.263 -6.413 -0.0293 -0.0407 0.0296
H 0.611 3.950 -0.436 0.0098 -0.0027 -0.0512
H 5.758 -1.212 -2.779 0.0257 -0.0668 -0.0187
H 6.929 3.108 -2.832 -0.0147 -0.0125 0.0000
H 4.587 1.278 0.549 0.0014 -0.0012 0.0157
H 1.539 -3.819 -0.550 0.0018 -0.0054 -0.0087
H 0.260 -4.771 3.819 0.0322 -0.0453 0.0213